## Computed reaction energies (isolated molecules, 298.15 K, ±0.8 kcal/mol)

reaction	reaction enthalpy (kcal/mol)	ΔG (kcal/mol)
CCC(N)(C#N)Cc1ccccc1 + ClCl = CCC(N)(C#N)C(Cl)c1ccccc1 + Cl	-27.4	-26.6
CCC(N)(C#N)Cc1ccccc1 + O[N+](=O)[O-] = CCC(N)(C#N)Cc1ccc([N+](=O)[O-])cc1 + O	-30.2	-28.7